Calculated geometry and vibrations of C/C=C\C(=O)C[Si](C)(C)C, C8H16OSi (gas phase, Å, at the energy minimum)

26
C/C=C\C(=O)C[Si](C)(C)C
H 0.400 -1.855 -1.660
C -1.205 -0.139 0.404
O -1.802 -1.123 -0.003
C -2.357 -1.718 2.855
H 1.710 -1.333 -2.729
H 1.477 2.889 -1.853
H 2.301 1.225 0.636
Si 0.923 0.533 -1.312
H 3.181 0.113 -0.408
H -1.881 -2.678 3.063
H 0.639 2.114 -3.198
H -3.084 -1.547 3.649
C 1.388 1.961 -2.420
C -0.827 0.042 1.829
H -2.856 -1.792 1.897
H 2.345 1.777 -2.910
H -0.102 0.823 2.027
C 0.753 -1.040 -2.293
C -1.327 -0.637 2.871
C 2.204 0.323 0.030
H -0.688 1.904 -0.029
H -0.946 -0.366 3.851
H 1.953 -0.503 0.696
H 0.034 -0.921 -3.104
H -1.476 1.009 -1.353
C -0.758 0.939 -0.535

Frequencies (harmonic, cm-1): 26, 32, 64, 77, 112, 143, 159, 167, 173, 185, 217, 217, 246, 257, 306, 395, 458, 562, 637, 673, 680, 685, 705, 714, 730, 753, 816, 830, 856, 874, 878, 894, 944, 1002, 1062, 1071, 1116, 1145, 1228, 1275, 1290, 1292, 1299, 1405, 1447, 1454, 1456, 1459, 1460, 1469, 1472, 1477, 1483, 1497, 1674, 1728, 3025, 3027, 3030, 3038, 3047, 3094, 3107, 3110, 3111, 3112, 3113, 3114, 3120, 3136, 3168, 3180
Zero-point energy: 576 kJ/mol
Entropy at 298.15 K (vibrations below 60 cm^-1 counted as 60): 501.6 J/(mol K)
Rotational constants (GHz): 2.151, 0.570, 0.536